## Calculated bonds broken and formed (isolated molecules, 298.15 K, bond dissociation enthalpies in kcal/mol, machine-learned potential, ±0.6 kcal/mol)

CSc1ccc2ccc([N+](=O)[O-])nc2c1 + Cl (hydrogen chloride) → CCl (chloromethane) + O=[N+]([O-])c1ccc2ccc(S)cc2n1; broken C-S in CSc1ccc2ccc([N+](=O)[O-])nc2c1 70.2, Cl-H in Cl (hydrogen chloride) 103.0; formed C-Cl in CCl (chloromethane) 83.6, S-H in O=[N+]([O-])c1ccc2ccc(S)cc2n1 82.2; ΔH 173.2 - 165.8 = 7.4 kcal/mol

CSc1ccc2ccccc2n1 + O (water) → CSc1ccc2ccc(O)cc2n1 + [H][H] (hydrogen); broken C-H in CSc1ccc2ccccc2n1 112.7, O-H in O (water) 118.6; formed C-O in CSc1ccc2ccc(O)cc2n1 112.2, H-H in [H][H] (hydrogen) 104.1; ΔH 231.3 - 216.3 = 15.0 kcal/mol